Conformers of CC(=O)Nc1cc2cncnc2cn1 (calculated, isolated molecules, atoms numbered as in the SMILES, hydrogens last, ±0.004 eV)

conformer: shape, energy above the lowest (eV)
1: C1-C2-N4-C5 -179°; C2-N4-C5-C6 0°, 0.000
2: C1-C2-N4-C5 0°; C2-N4-C5-C6 -179°, 0.234
3: C1-C2-N4-C5 -1°; C2-N4-C5-C6 1°, 0.238